Geometry and vibrations (computed, isolated molecules, Å, at the energy minimum)

ClCCSSCC1CCC1, C7H13ClS2

23
ClCCSSCC1CCC1 C7H13ClS2
S -1.8046 -1.3454 0.0309
H 0.3394 0.5518 1.2181
C 1.4081 0.6362 -2.1662
H 0.8708 0.1067 -2.9485
H -4.4385 -1.2479 1.4226
C -2.3117 -1.3277 1.7739
C -3.6686 -0.6874 1.9431
H 1.1874 1.7021 -2.2424
H 0.3896 1.9390 0.1273
H 2.8933 1.4356 -0.0963
C 2.7401 0.4279 -0.4852
S -1.4832 0.6279 -0.3472
H -1.5586 -0.8129 2.3674
C 1.2348 0.1483 -0.7117
H -2.3356 -2.3738 2.0803
C 2.9255 0.3851 -2.0179
H 1.0452 -0.9261 -0.6930
Cl -4.1173 -0.6493 3.6747
H 3.1948 -0.6145 -2.3543
H 3.3023 -0.2780 0.1220
H -3.6612 0.3402 1.5930
C 0.2432 0.8564 0.1752
H 3.6049 1.1058 -2.4659

Harmonic vibrations (cm^-1): 26, 34, 60, 82, 104, 136, 149, 207, 240, 275, 334, 367, 404, 523, 621, 718, 719, 757, 770, 772, 792, 853, 910, 939, 966, 983, 985, 1043, 1073, 1097, 1138, 1142, 1200, 1212, 1231, 1254, 1258, 1264, 1270, 1286, 1302, 1306, 1327, 1385, 1457, 1466, 1483, 1490, 1495, 1517, 3031, 3052, 3053, 3062, 3065, 3071, 3090, 3099, 3116, 3121, 3123, 3136, 3168
Zero-point energy: 119.5 kcal/mol
Entropy at 298.15 K (vibrations below 60 cm^-1 counted as 60): 470.5 J/(mol K)
Rotational constants (GHz): 2.304, 0.287, 0.280

ClCCSSC[C@H]1CO1, C5H9ClOS2

18
ClCCSSC[C@H]1CO1 C5H9ClOS2
C -0.8796 -1.6723 -1.3140
H -0.3789 0.4012 -1.2465
S 1.6520 -0.7941 -0.6554
S 1.1325 -0.6769 1.3071
C 1.5076 1.0502 1.7164
H -0.5140 -2.6588 -1.5773
H 0.9214 1.9599 -0.1437
C 0.7479 2.0850 0.9218
C -1.9435 -1.5616 -0.3211
H 1.0504 3.0864 1.2167
H -2.0175 -0.6521 0.2604
H 0.3713 -0.4879 -2.5842
O -2.2227 -1.4105 -1.7199
H 2.5756 1.2161 1.5760
C 0.0802 -0.5429 -1.5332
H 1.2792 1.1340 2.7796
Cl -1.0125 1.9831 1.1905
H -2.3494 -2.4588 0.1268

Harmonic vibrations (cm^-1): 50, 58, 78, 85, 142, 177, 214, 243, 303, 375, 419, 434, 524, 656, 690, 733, 821, 866, 873, 874, 947, 988, 1056, 1059, 1116, 1155, 1161, 1179, 1221, 1227, 1256, 1293, 1311, 1333, 1438, 1450, 1467, 1488, 1535, 3052, 3053, 3086, 3113, 3120, 3121, 3144, 3147, 3220
Zero-point energy: 86.3 kcal/mol
Entropy at 298.15 K (vibrations below 60 cm^-1 counted as 60): 440.1 J/(mol K)
Rotational constants (GHz): 1.180, 0.766, 0.559

ClCCSSCOc1ccccc1, C9H11ClOS2

24
ClCCSSCOc1ccccc1 C9H11ClOS2
Cl 0.9984 1.8269 2.8054
C 1.1943 1.9886 1.0426
H -2.9216 -0.2635 -0.0909
H -0.2796 -2.3711 -3.0494
C 0.5006 3.2184 0.5084
S -1.3042 3.2459 0.6724
H 0.7968 1.0851 0.5921
C 1.0946 -2.8416 -1.4738
H 2.2934 -3.0956 0.2931
H -2.7523 0.7684 1.3545
C -2.2481 0.3861 0.4732
C -0.4464 -1.1233 0.0832
H 0.7465 3.3390 -0.5466
H 1.6893 -3.5099 -2.0787
C 1.4327 -2.6079 -0.1420
H 0.9126 -1.5554 1.6703
S -1.9059 1.7972 -0.6237
C -0.0112 -2.2040 -2.0159
H 0.8307 4.1102 1.0432
H 2.2625 2.0499 0.8492
O -1.1296 -0.3100 0.9461
C 0.6700 -1.7515 0.6351
H -1.6347 -0.8440 -1.7006
C -0.7890 -1.3379 -1.2474

Harmonic vibrations (cm^-1): 15, 41, 45, 65, 93, 132, 154, 195, 232, 300, 307, 365, 419, 426, 489, 519, 523, 569, 623, 657, 690, 695, 703, 764, 791, 834, 877, 903, 939, 955, 980, 1000, 1014, 1044, 1058, 1080, 1106, 1158, 1171, 1195, 1224, 1244, 1286, 1313, 1326, 1335, 1354, 1362, 1446, 1472, 1480, 1492, 1532, 1639, 1650, 3043, 3052, 3092, 3111, 3151, 3168, 3185, 3192, 3202, 3211, 3217
Zero-point energy: 115.7 kcal/mol
Entropy at 298.15 K (vibrations below 60 cm^-1 counted as 60): 492.0 J/(mol K)
Rotational constants (GHz): 0.795, 0.383, 0.300

ClCCSSCc1cccs1, C7H9ClS3

20
ClCCSSCc1cccs1 C7H9ClS3
C -0.1525 -0.3962 1.8027
S 1.2753 2.0721 0.7492
H -2.1382 1.1302 -1.2312
Cl 1.1972 -2.7056 2.1929
H -0.2942 2.8881 -0.8856
H 1.2627 -0.6923 3.4084
H -2.4286 -1.3926 -1.9577
S 1.0396 -0.4566 -1.7821
C -1.4765 -0.8990 -1.8421
C 0.5104 2.1565 -0.9137
H 1.9956 -0.5335 1.7973
H -0.9959 -0.7472 2.3988
C -0.0107 0.8497 -1.3883
H -0.0970 -2.5385 -2.3431
C 1.1494 -0.9240 2.3540
H -0.3017 -0.7127 0.7736
S -0.2476 1.4164 1.9200
C -0.2776 -1.5198 -2.0452
C -1.3209 0.4629 -1.4610
H 1.3110 2.5422 -1.5468

Harmonic vibrations (cm^-1): 19, 48, 63, 73, 100, 147, 189, 228, 243, 305, 325, 345, 497, 522, 568, 607, 660, 709, 714, 715, 759, 761, 769, 844, 870, 893, 917, 984, 1058, 1075, 1096, 1131, 1142, 1216, 1232, 1254, 1282, 1300, 1326, 1393, 1458, 1469, 1480, 1495, 1577, 3054, 3066, 3098, 3122, 3139, 3168, 3211, 3227, 3256
Zero-point energy: 91.8 kcal/mol
Entropy at 298.15 K (vibrations below 60 cm^-1 counted as 60): 472.6 J/(mol K)
Rotational constants (GHz): 0.697, 0.554, 0.384